**Proton affinities (calculated, isolated molecules, 298.15 K, ±0.018 eV)**

OCC(F)Br:

ion formed: atom, proton affinity (eV)
[OH2+]CC(F)Br: O, 7.718

OCCC(F)CCl:

[OH2+]CCC(F)CCl: O, 8.328